Conformers, computed (isolated molecules, atoms numbered as in the SMILES, hydrogens last, machine-learned potential, ±0.004 eV)

**C=C[C@H](CC#N)OC/C=C\CC#N**

conformer	shape	energy above the lowest (eV)
1	C1-C2-C3-C4 -122°; C2-C3-C4-C5 -65°; C2-C3-O7-C8 -73°; C3-O7-C8-C9 -170°; O7-C8-C9-C10 5°	0.000
2	C1-C2-C3-C4 -111°; C2-C3-C4-C5 -56°; C2-C3-O7-C8 -68°; C3-O7-C8-C9 -75°; O7-C8-C9-C10 117°	0.006
3	C1-C2-C3-C4 -117°; C2-C3-C4-C5 -66°; C2-C3-O7-C8 -64°; C3-O7-C8-C9 179°; O7-C8-C9-C10 -44°	0.008
4	C1-C2-C3-C4 -112°; C2-C3-C4-C5 65°; C2-C3-O7-C8 -66°; C3-O7-C8-C9 -70°; O7-C8-C9-C10 122°	0.015
5	C1-C2-C3-C4 -120°; C2-C3-C4-C5 -57°; C2-C3-O7-C8 -66°; C3-O7-C8-C9 -173°; O7-C8-C9-C10 -118°	0.095

**C=C[C@H](CC#N)OC/C=C/NC(C)=O**

conformer	shape	energy above the lowest (eV)
1	C1-C2-C3-C4 -117°; C2-C3-C4-C5 64°; C2-C3-O7-C8 -69°; C3-O7-C8-C9 -177°; O7-C8-C9-C10 -118°	0.000
2	C1-C2-C3-C4 -117°; C2-C3-C4-C5 -57°; C2-C3-O7-C8 -67°; C3-O7-C8-C9 177°; O7-C8-C9-C10 117°	0.011
3	C1-C2-C3-C4 -113°; C2-C3-C4-C5 177°; C2-C3-O7-C8 -104°; C3-O7-C8-C9 65°; O7-C8-C9-C10 -116°	0.028
4	C1-C2-C3-C4 108°; C2-C3-C4-C5 171°; C2-C3-O7-C8 -84°; C3-O7-C8-C9 170°; O7-C8-C9-C10 118°	0.042
5	C1-C2-C3-C4 104°; C2-C3-C4-C5 -64°; C2-C3-O7-C8 -78°; C3-O7-C8-C9 174°; O7-C8-C9-C10 -121°	0.054

**C=C[C@H](CC#N)OC/C=C/O**

conformer	shape	energy above the lowest (eV)
1	C1-C2-C3-C4 -121°; C2-C3-C4-C5 175°; C2-C3-O7-C8 -74°; C3-O7-C8-C9 -175°; O7-C8-C9-C10 -115°	0.000
2	C1-C2-C3-C4 -120°; C2-C3-C4-C5 174°; C2-C3-O7-C8 -77°; C3-O7-C8-C9 172°; O7-C8-C9-C10 112°	0.019
3	C1-C2-C3-C4 -6°; C2-C3-C4-C5 175°; C2-C3-O7-C8 -106°; C3-O7-C8-C9 -70°; O7-C8-C9-C10 114°	0.024
4	C1-C2-C3-C4 122°; C2-C3-C4-C5 161°; C2-C3-O7-C8 -160°; C3-O7-C8-C9 59°; O7-C8-C9-C10 -119°	0.035
5	C1-C2-C3-C4 -121°; C2-C3-C4-C5 175°; C2-C3-O7-C8 -79°; C3-O7-C8-C9 174°; O7-C8-C9-C10 110°	0.062

**C=C[C@H](CC#N)OC/C=C\OC(C)=O**

conformer	shape	energy above the lowest (eV)
1	C1-C2-C3-C4 -117°; C2-C3-C4-C5 -56°; C2-C3-O7-C8 -64°; C3-O7-C8-C9 -68°; O7-C8-C9-C10 124°	0.000
2	C1-C2-C3-C4 -118°; C2-C3-C4-C5 -57°; C2-C3-O7-C8 -67°; C3-O7-C8-C9 -70°; O7-C8-C9-C10 121°	0.000
3	C1-C2-C3-C4 123°; C2-C3-C4-C5 166°; C2-C3-O7-C8 -147°; C3-O7-C8-C9 64°; O7-C8-C9-C10 -121°	0.002
4	C1-C2-C3-C4 -115°; C2-C3-C4-C5 64°; C2-C3-O7-C8 -70°; C3-O7-C8-C9 -177°; O7-C8-C9-C10 -133°	0.037
5	C1-C2-C3-C4 -118°; C2-C3-C4-C5 64°; C2-C3-O7-C8 -69°; C3-O7-C8-C9 -180°; O7-C8-C9-C10 128°	0.039